Calculated bonds broken and formed (gas phase, 298.15 K, bond dissociation enthalpies in kcal/mol, ±0.5 kcal/mol)

N#CCC(=O)C=CCN + ClCl → NCl + N#CCC(=O)C=CCCl; broken N-C in N#CCC(=O)C=CCN 68.1, Cl-Cl in ClCl 57.8; formed N-Cl in NCl 61.3, C-Cl in N#CCC(=O)C=CCCl 64.6; ΔH 125.9 - 125.9 = 0.0 kcal/mol

COC(=O)CCc1ccccc1N + OO → COC(=O)CCO + Nc1ccccc1O; broken C-C in COC(=O)CCc1ccccc1N 103.8, O-O in OO 50.1; formed C-O in COC(=O)CCO 96.4, C-O in Nc1ccccc1O 112.0; ΔH 153.9 - 208.4 = -54.5 kcal/mol

C=CCC(C)(C)CO + BrBr → CC(C)(CO)CBr + C=CBr; broken C-C in C=CCC(C)(C)CO 100.7, Br-Br in BrBr 46.0; formed C-Br in CC(C)(CO)CBr 72.6, C-Br in C=CBr 79.8; ΔH 146.7 - 152.4 = -5.7 kcal/mol